A relaxed molecule, computed positions (Å). Atoms in no particular order

{"atoms": ["C", "C", "C", "O", "H", "C", "H", "H", "H", "H", "H", "C", "H", "H", "H", "C", "C", "O", "H"],
 "positions": [[1.2, 1.35, -1.85], [1.26, 1.17, -0.36], [0.69, -0.08, 0.24], [-1.38, 1.08, 0.53], [2.97, 0.11, -1.3], [-0.78, 0.02, 0.58], [1.02, 2.34, -2.23], [0.83, -0.93, -0.43], [0.77, 0.55, -2.43], [1.11, 2.06, 0.23], [-3.3, -0.32, 1.32], [-1.43, -1.23, 1.0], [3.23, 1.9, -1.09], [-2.9, -3.08, 1.72], [-0.85, -2.15, 1.02], [-2.73, -1.23, 1.34], [2.52, 1.09, -1.17], [-3.45, -2.3, 1.73], [1.21, -0.35, 1.17]]}

Bonds of each atom but hydrogen, with their lengths:
C1: C2 1.50, H7 1.08, H9 1.08, C17 1.51
C2: C1 1.50, C3 1.50, H10 1.08, C17 1.50
C3: C2 1.50, C6 1.51, H8 1.09, H19 1.10
O4: C6 1.22
C6: C3 1.51, O4 1.22, C12 1.47
C12: C6 1.47, H15 1.09, C16 1.34
C16: H11 1.07, C12 1.34, O18 1.35
C17: C1 1.51, C2 1.50, H5 1.09, H13 1.08
O18: H14 0.95, C16 1.35

Double bonds: O4=C6, C12=C16

SMILES: O=C(/C=C/O)CC1CC1

Atoms in the order of the SMILES: O4, C6, C12, C16, O18, C3, C2, C17, C1